**Heats of reaction (calculated, gas phase, 298.15 K, ±0.6 kcal/mol)**

reaction: reaction enthalpy (kcal/mol) | Gibbs energy of reaction (kcal/mol)
- O=[N+]([O-])Nc1ccco1 (2-nitroaminofuran) + O[N+](=O)[O-] (nitric acid) ⇌ O=[N+]([O-])Nc1occc1[N+](=O)[O-] + O (water): -25.7 | -24.0
- O=[N+]([O-])Nc1ccco1 (2-nitroaminofuran) + O[N+](=O)[O-] (nitric acid) ⇌ O=[N+]([O-])Nc1cc([N+](=O)[O-])co1 + O (water): -24.6 | -23.2
- O=[N+]([O-])Nc1ccco1 (2-nitroaminofuran) + ClCl (chlorine) ⇌ O=[N+]([O-])Nc1occc1Cl + Cl (hydrogen chloride): -25.3 | -24.8
- O=[N+]([O-])Nc1ccco1 (2-nitroaminofuran) + ClCl (chlorine) ⇌ O=[N+]([O-])Nc1cc(Cl)co1 + Cl (hydrogen chloride): -25.2 | -24.7
- O=[N+]([O-])c1ccc(S)o1 + ClCl (chlorine) ⇌ O=[N+]([O-])c1cc(Cl)c(S)o1 + Cl (hydrogen chloride): -24.9 | -24.4
- O=[N+]([O-])c1ccc(S)o1 + O[N+](=O)[O-] (nitric acid) ⇌ O=[N+]([O-])c1cc([N+](=O)[O-])c(S)o1 + O (water): -25.6 | -23.7
- O=[N+]([O-])c1ccc(S)o1 + O[N+](=O)[O-] (nitric acid) ⇌ O=[N+]([O-])c1cc(S)oc1[N+](=O)[O-] + O (water): -16.1 | -14.8
- OB(O)c1ccco1 (2-dihydroxyborylfuran) + O[N+](=O)[O-] (nitric acid) ⇌ O=[N+]([O-])c1ccoc1B(O)O + O (water): -28.5 | -26.5
- OB(O)c1ccco1 (2-dihydroxyborylfuran) + ClCl (chlorine) ⇌ OB(O)c1cc(Cl)co1 + Cl (hydrogen chloride): -25.8 | -25.4
- OB(O)c1ccco1 (2-dihydroxyborylfuran) + O[N+](=O)[O-] (nitric acid) ⇌ O=[N+]([O-])c1ccc(B(O)O)o1 + O (water): -25.3 | -24.1
- OB(O)c1ccco1 (2-dihydroxyborylfuran) + ClCl (chlorine) ⇌ OB(O)c1occc1Cl + Cl (hydrogen chloride): -26.2 | -25.5
- Oc1ccc(C2CO2)o1 + O (water) ⇌ OCC(O)c1ccc(O)o1: -22.4 | -11.8
- Oc1ccc(C2CO2)o1 + O[N+](=O)[O-] (nitric acid) ⇌ O=[N+]([O-])c1cc(O)oc1C1CO1 + O (water): -27.6 | -26.2
- Oc1ccc(C2CO2)o1 + ClCl (chlorine) ⇌ Oc1oc(C2CO2)cc1Cl + Cl (hydrogen chloride): -25.9 | -25.3
- Oc1ccc(C2CO2)o1 + O[N+](=O)[O-] (nitric acid) ⇌ O=[N+]([O-])c1cc(C2CO2)oc1O + O (water): -34.1 | -31.9
- Sc1ccc(C2CO2)o1 + ClCl (chlorine) ⇌ Sc1cc(Cl)c(C2CO2)o1 + Cl (hydrogen chloride): -26.3 | -26.0
- Sc1ccc(C2CO2)o1 + ClCl (chlorine) ⇌ Sc1ccc(C2(Cl)CO2)o1 + Cl (hydrogen chloride): -29.1 | -28.3
- Sc1ccc(C2CO2)o1 + ClCl (chlorine) ⇌ Sc1oc(C2CO2)cc1Cl + Cl (hydrogen chloride): -25.3 | -25.3
- Sc1ccc(C2CO2)o1 + O (water) ⇌ OCC(O)c1ccc(S)o1: -23.0 | -11.9
- Sc1ccco1 (2-mercaptofuran) + O[N+](=O)[O-] (nitric acid) ⇌ O=[N+]([O-])c1ccc(S)o1 + O (water): -24.6 | -23.6
- Sc1ccco1 (2-mercaptofuran) + O[N+](=O)[O-] (nitric acid) ⇌ O=[N+]([O-])c1coc(S)c1 + O (water): -26.5 | -25.3
- Sc1ccco1 (2-mercaptofuran) + ClCl (chlorine) ⇌ Sc1ccc(Cl)o1 + Cl (hydrogen chloride): -26.4 | -25.9
- Sc1ccco1 (2-mercaptofuran) + ClCl (chlorine) ⇌ Sc1occc1Cl + Cl (hydrogen chloride): -25.4 | -25.3